# Tautomers (computed, isolated molecules, 298.15 K, from a machine-learned potential, ±1.7 kJ/mol)

tautomer A	tautomer B	ΔH (A to B) (kJ/mol)	ΔG (A to B) (kJ/mol)
C=CCNC=CC#CC	C=CCN=CCC#CC	13	10
C=CCNC=CC(=C)C	C=CCN=CCC(=C)C	3	1